Computed isomers (isolated molecules, 298.15 K):

C14H13N7O (±0.9 kcal/mol):

isomer,ΔH relative to the lowest isomer listed (kcal/mol)
Cc1ncnc(NCC(=O)Nc2cc3ncccc3cn2)n1,0.0
O=C(Nc1nnncc1CNc1ccccc1)c1ccn[nH]1,73.9

C8H10N2O2 (±0.2 kcal/mol):

isomer,ΔH relative to the lowest isomer listed (kcal/mol)
C=C[C@H](CC#N)O/C=C/C(N)=O,0.0
C=C[C@H](CC#N)O/C=C\C(N)=O,0.7

C9H8N2OS (±0.2 kcal/mol):

isomer,ΔH relative to the lowest isomer listed (kcal/mol)
N#CCCC(=O)/N=C/c1cccs1,0.0
N#CCCC(=O)/N=C\c1cccs1,2.2